Isomers (computed, gas phase, 298.15 K, ±0.2 kcal/mol):

**C12H10ClNO3**

isomer	relative enthalpy (kcal/mol)
CC(=O)[C@H]1C(=O)NC(=O)[C@H]1c1ccc(Cl)cc1	3.1
CC(=O)[C@H]1C(=O)NC(=O)[C@@H]1c1ccc(Cl)cc1	0.0

**C4H5BrO3**

isomer	relative enthalpy (kcal/mol)
O=C(/C=C\Br)OCO	2.8
O=C(/C=C/Br)OCO	0.0